Bonds broken and formed (calculated, isolated molecules, 298.15 K, bond dissociation enthalpies in kJ/mol, machine-learned potential, ±2 kJ/mol):

Sc1cc(Cl)[nH]n1 + ClCl (chlorine) → Cl (hydrogen chloride) + Sc1n[nH]c(Cl)c1Cl; broken H-C in Sc1cc(Cl)[nH]n1 511.8, Cl-Cl in ClCl (chlorine) 242.0; formed H-Cl in Cl (hydrogen chloride) 431.1, C-Cl in Sc1n[nH]c(Cl)c1Cl 428.2; ΔH 753.8 - 859.3 = -105.5 kJ/mol

CC(C)CC(=O)C=CO + C (methane) → CCC(C)CC(=O)C=CO + [H][H] (hydrogen); broken C-H in CC(C)CC(=O)C=CO 425.8, C-H in C (methane) 438.0; formed C-C in CCC(C)CC(=O)C=CO 338.5, H-H in [H][H] (hydrogen) 435.4; ΔH 863.8 - 773.9 = 89.9 kJ/mol

COC1CC(O)CO1 + ClCl (chlorine) → COC1CC(O)C(Cl)O1 + Cl (hydrogen chloride); broken C-H in COC1CC(O)CO1 398.0, Cl-Cl in ClCl (chlorine) 242.0; formed C-Cl in COC1CC(O)C(Cl)O1 342.5, H-Cl in Cl (hydrogen chloride) 431.1; ΔH 640.0 - 773.6 = -133.6 kJ/mol